Tautomers (calculated, isolated molecules, 298.15 K, machine-learned potential, ±0.02 eV)

tautomer A: tautomer B; ΔH (A to B) (eV); ΔG (A to B) (eV); B at equilibrium (%)
CN(C)C1CCN(N)C(=O)C1: CN(C)C1C=C(O)N(N)CC1; 0.923; 0.964; <1